**Conformers, computed (isolated molecules, atoms numbered as in the SMILES, hydrogens last, ±0.004 eV)**

**FC(F)(F)O[C@@H]1C=C[C@@H](c2cccs2)C=C1**

conformer: shape, energy above the lowest (eV)
1: F1-C2-O5-C6 60°; C2-O5-C6-C7 -118°; C8-C9-C10-C11 -118°, 0.000
2: F1-C2-O5-C6 60°; C2-O5-C6-C7 -118°; C8-C9-C10-C11 62°, 0.026
3: F1-C2-O5-C6 76°; C2-O5-C6-C7 82°; C8-C9-C10-C11 -118°, 0.081
4: F1-C2-O5-C6 76°; C2-O5-C6-C7 81°; C8-C9-C10-C11 63°, 0.108

**FC(F)(F)O[C@@H]1C=C[C@H](c2ccncc2)C=C1**

1: F1-C2-O5-C6 -60°; C2-O5-C6-C7 -119°; C8-C9-C10-C11 117°, 0.000
2: F1-C2-O5-C6 60°; C2-O5-C6-C7 64°; C8-C9-C10-C11 -62°, 0.077

**FC(F)[C@@H]1C=C[C@H](CCl)C=C1**

1: F1-C2-C4-C5 -176°; C6-C7-C8-Cl9 -63°, 0.000
2: F1-C2-C4-C5 -176°; C6-C7-C8-Cl9 171°, 0.010
3: F1-C2-C4-C5 68°; C6-C7-C8-Cl9 65°, 0.039
4: F1-C2-C4-C5 68°; C6-C7-C8-Cl9 -63°, 0.104

**FC(F)[C@@H]1C=C[C@@H](CCl)C=C1**

1: F1-C2-C4-C5 -58°; C6-C7-C8-Cl9 -171°, 0.000
2: F1-C2-C4-C5 -177°; C6-C7-C8-Cl9 63°, 0.021
3: F1-C2-C4-C5 -174°; C6-C7-C8-Cl9 -64°, 0.048
4: F1-C2-C4-C5 -174°; C6-C7-C8-Cl9 63°, 0.067

**FC(F)[C@@H]1C=C[C@H](c2ccco2)C=C1**

1: F1-C2-C4-C5 -60°; C6-C7-C8-C9 118°, 0.000
2: F1-C2-C4-C5 -177°; C6-C7-C8-C9 -62°, 0.046
3: F1-C2-C4-C5 68°; C6-C7-C8-C9 -95°, 0.058

**F[C@@H]1C=C[C@H](C2CCC2)C=C1**

1: C4-C5-C6-C7 65°, 0.000
2: C4-C5-C6-C7 -55°, 0.038
3: C4-C5-C6-C7 -74°, 0.055
4: C4-C5-C6-C7 167°, 0.058